Geometry and vibrations (calculated, gas phase, Å, at the energy minimum):

**C=CC/N=C\C=C/[C@H]1CO1, C8H11NO**

21
C8H11NO
H 1.628 0.115 -3.686
H -2.071 -0.918 1.651
H -2.227 -3.328 2.266
C 1.380 1.665 -2.294
H -1.785 0.408 0.031
H 0.992 -1.343 1.938
H 2.290 2.169 -2.602
H 1.255 2.370 -0.289
C -1.162 -1.420 1.953
C -1.266 -2.835 2.331
C 0.124 -0.883 1.479
H -0.393 -3.468 2.231
H 1.320 0.369 0.329
H 0.116 0.010 -2.626
H 0.468 3.387 -1.474
O -1.167 -1.828 3.331
C 0.628 2.347 -1.188
C 0.305 0.094 0.577
N -0.682 1.770 -0.934
C -0.777 0.783 -0.127
C 1.022 0.534 -2.896

Harmonic vibrations (cm^-1): 26, 56, 61, 120, 150, 207, 267, 283, 338, 395, 500, 534, 563, 646, 687, 784, 846, 850, 892, 939, 947, 956, 982, 1005, 1012, 1030, 1061, 1096, 1119, 1159, 1166, 1187, 1257, 1272, 1284, 1323, 1360, 1369, 1418, 1450, 1467, 1516, 1526, 1655, 1692, 1696, 3001, 3066, 3110, 3122, 3150, 3162, 3162, 3178, 3200, 3208, 3247
Zero-point energy: 4.758 eV
Entropy at 298.15 K (vibrations below 60 cm^-1 counted as 60): 426.2 J/(mol K)
Rotational constants (GHz): 3.730, 0.517, 0.494

**C=C/C=C/[C@H]1C[C@H]1C(F)F, C8H10F2**

20
C8H10F2
H 0.440 0.576 1.745
H 1.144 2.440 -2.748
C -0.636 1.844 -1.783
H -0.996 -2.358 -0.153
C -0.412 -1.491 0.130
H -1.918 0.044 -0.277
H -0.197 -2.411 2.150
H 1.431 -2.735 0.253
C 0.082 -1.550 1.560
C -0.882 -0.220 -0.468
C 0.109 2.668 -2.530
C 0.177 -0.294 2.345
F -1.010 -0.033 2.963
H -0.297 3.581 -2.937
C -0.135 0.604 -1.216
H -1.670 2.094 -1.577
F 1.105 -0.422 3.334
H 0.898 0.350 -1.429
H 1.732 -0.941 0.223
C 1.036 -1.745 0.415

Harmonic vibrations (cm^-1): 42, 56, 108, 138, 162, 199, 254, 313, 381, 414, 473, 534, 580, 596, 678, 817, 854, 872, 907, 925, 942, 974, 987, 1034, 1051, 1073, 1094, 1112, 1126, 1142, 1200, 1204, 1230, 1290, 1317, 1332, 1345, 1386, 1410, 1458, 1476, 1512, 1652, 1707, 3108, 3141, 3147, 3150, 3152, 3155, 3162, 3190, 3243, 3246
Zero-point energy: 4.404 eV
Entropy at 298.15 K (vibrations below 60 cm^-1 counted as 60): 419.8 J/(mol K)
Rotational constants (GHz): 2.162, 0.649, 0.592

**C=C/C=C/[C@H]1C[C@@H]1C(F)F, C8H10F2**

20
C8H10F2
H 2.684 1.772 -1.088
H -1.420 -0.570 -1.466
H 0.295 1.343 -1.349
C 4.006 0.469 -0.109
H -0.199 -1.434 1.248
H 4.881 1.075 -0.288
C -3.210 0.032 0.427
H -1.369 0.766 1.306
C 0.385 0.422 -0.782
H 4.141 -0.456 0.435
C -0.869 -0.331 -0.563
C -1.024 -1.301 0.568
H -3.557 -0.734 -0.267
C 2.796 0.841 -0.545
F -3.853 -0.157 1.612
H 1.703 -0.869 0.222
H -1.617 -2.187 0.393
F -3.623 1.241 -0.045
C 1.592 0.057 -0.331
C -1.740 0.018 0.620

Harmonic vibrations (cm^-1): 40, 69, 82, 147, 155, 175, 263, 312, 337, 440, 473, 493, 580, 599, 660, 836, 874, 891, 917, 923, 947, 972, 976, 1032, 1061, 1084, 1098, 1103, 1131, 1141, 1200, 1208, 1237, 1290, 1311, 1318, 1334, 1380, 1408, 1458, 1472, 1520, 1653, 1709, 3078, 3136, 3144, 3147, 3151, 3154, 3160, 3188, 3244, 3245
Zero-point energy: 4.399 eV
Entropy at 298.15 K (vibrations below 60 cm^-1 counted as 60): 422.5 J/(mol K)
Rotational constants (GHz): 3.896, 0.468, 0.445

**C#Cc1nnn([Si](C)(C)C)n1, C6H10N4Si**

21
C6H10N4Si
H 1.012 -1.978 -1.318
N -0.504 0.110 0.441
C 2.142 0.722 1.443
C 1.347 1.248 -1.502
C -3.879 -0.414 -0.056
N -2.255 0.336 1.619
Si 1.238 0.111 -0.047
N -0.959 0.477 1.638
H 1.034 2.257 -1.234
H -5.996 -0.871 -0.721
C 1.634 -1.642 -0.489
H 1.464 -2.307 0.357
H 1.962 0.078 2.303
H 2.679 -1.734 -0.788
N -1.478 -0.276 -0.382
H 2.372 1.300 -1.873
C -2.557 -0.125 0.377
H 1.824 1.730 1.708
C -5.004 -0.657 -0.409
H 0.709 0.896 -2.312
H 3.215 0.740 1.247

Harmonic vibrations (cm^-1): 16, 66, 88, 138, 151, 156, 158, 163, 197, 201, 203, 276, 287, 407, 458, 531, 627, 648, 653, 680, 688, 704, 715, 726, 763, 783, 785, 869, 882, 883, 1033, 1092, 1157, 1227, 1297, 1299, 1302, 1307, 1364, 1451, 1455, 1458, 1464, 1465, 1476, 1484, 2196, 3035, 3036, 3040, 3119, 3120, 3123, 3128, 3129, 3136, 3464
Zero-point energy: 4.263 eV
Entropy at 298.15 K (vibrations below 60 cm^-1 counted as 60): 475.2 J/(mol K)
Rotational constants (GHz): 2.087, 0.547, 0.503

**CSC[C@H](C#N)OC(C)=O, C6H9NO2S**

19
C6H9NO2S
H -1.704 -0.795 2.930
C 1.153 -0.258 -0.228
C -0.805 -0.881 2.325
C 1.262 0.476 1.107
H 1.902 -0.097 1.779
C 2.487 -0.436 -0.816
H -1.817 1.918 -1.623
H -2.583 0.586 -2.521
C -1.639 1.023 -2.218
O -1.290 -1.011 -0.978
H 0.693 -1.237 -0.099
H -1.050 1.310 -3.086
H 1.725 1.448 0.941
H -0.026 -1.356 2.918
S -0.326 0.799 1.884
H -1.032 -1.469 1.439
C -0.881 0.042 -1.385
N 3.557 -0.570 -1.231
O 0.374 0.508 -1.140

Harmonic vibrations (cm^-1): 55, 72, 83, 99, 120, 127, 172, 195, 222, 300, 326, 388, 434, 511, 552, 595, 637, 726, 800, 824, 927, 948, 986, 1017, 1035, 1058, 1071, 1106, 1229, 1256, 1278, 1361, 1364, 1372, 1412, 1455, 1476, 1480, 1487, 1500, 1813, 2298, 3044, 3058, 3068, 3098, 3124, 3138, 3146, 3149, 3187
Zero-point energy: 3.979 eV
Entropy at 298.15 K (vibrations below 60 cm^-1 counted as 60): 452.7 J/(mol K)
Rotational constants (GHz): 1.163, 1.016, 0.658

**O=C(O)[C@H](c1ccccc1)C1CC1, C11H12O2**

25
C11H12O2
C -0.251 -1.684 1.355
C 2.981 1.507 -0.820
H 2.959 2.134 1.233
H -0.785 -1.411 -0.676
H 0.962 0.805 1.814
C 2.475 1.534 0.476
H -2.853 1.708 -0.567
O -0.337 -1.367 2.513
H 2.744 0.700 -2.795
C 2.356 0.729 -1.787
C -3.096 -0.365 0.216
H 0.351 -3.398 1.773
H 0.747 -0.628 -2.210
H -3.203 -1.355 -0.205
O 0.150 -2.910 0.964
C -1.704 0.126 0.485
C 0.716 0.007 -0.163
C 1.229 -0.018 -1.457
H -2.183 0.414 -1.657
H -1.569 0.752 1.355
C -0.536 -0.778 0.177
H 3.859 2.084 -1.072
C -2.484 0.699 -0.658
H -3.877 -0.075 0.901
C 1.348 0.790 0.804

Harmonic vibrations (cm^-1): 34, 39, 58, 96, 133, 155, 241, 287, 327, 372, 410, 440, 502, 569, 624, 636, 662, 711, 745, 773, 775, 829, 860, 867, 890, 917, 936, 982, 990, 1006, 1011, 1019, 1052, 1052, 1077, 1099, 1135, 1142, 1173, 1190, 1199, 1202, 1226, 1230, 1271, 1286, 1337, 1364, 1397, 1434, 1475, 1490, 1519, 1532, 1633, 1651, 1811, 3072, 3142, 3146, 3173, 3180, 3184, 3189, 3198, 3209, 3229, 3242, 3763
Zero-point energy: 5.616 eV
Entropy at 298.15 K (vibrations below 60 cm^-1 counted as 60): 451.7 J/(mol K)
Rotational constants (GHz): 1.158, 0.601, 0.496